**Calculated reaction energies (gas phase, 298.15 K, ±0.016 to 0.03 eV)**

reaction: ΔH (eV); ΔG (eV)
C1=CC(c2cccs2)C1 + bromine (BrBr) = BrC1CC(c2cccs2)C1Br: -1.527; -1.026
C1=CC(c2cccs2)C1 + nitric acid (O[N+](=O)[O-]) = O=[N+]([O-])c1ccsc1C1C=CC1 + water (O): -1.291; -1.218
C1=CCC1 + hydrogen ([H][H]) = cyclobutane (C1CCC1): -1.389; -0.987
C1=CCC1 + water (O) = hydroxycyclobutane (OC1CCC1): -0.666; -0.195